Calculated enthalpies of isomers (gas phase, 298.15 K, ±1.1 kJ/mol):

C16H28O:

isomer: ΔH relative to the lowest isomer listed (kJ/mol)
O[C@H](C1CCCCC1)[C@H]1CC[C@@H]2CCC[C@H]2C1: 0.0
O[C@H](C1CCCCC1)[C@@H]1CC[C@H]2CCC[C@@H]2C1: 0.1
O[C@H](C1CCCCC1)[C@@H]1CC[C@H]2CCC[C@H]2C1: 4.7
O[C@H](C1CCCCC1)[C@H]1CC[C@H]2CCC[C@H]2C1: 16.4

C7H6F3NO2:

C=C(CO/C=C/C#N)OC(F)(F)F: 0.0
C=C(CO/C=C\C#N)OC(F)(F)F: 3.0

C13H16S:

CS/C=C(\Cc1ccccc1)C1CC1: 0.0
CS/C=C(/Cc1ccccc1)C1CC1: 3.9

C13H13N3O6S:

O=C(O)N[C@H](NS(=O)(=O)c1ccccc1)c1occc1/C=N/O: 0.0
O=C(O)N[C@H](NS(=O)(=O)c1ccccc1)c1occc1/C=N\O: 1.2